Proton affinities of CS(=O)(=O)c1ccon1 (calculated, isolated molecules, 298.15 K, from a machine-learned potential, ±0.5 kcal/mol)

ion formed	atom	proton affinity (kcal/mol)
CS(=O)(=O)c1cco[nH+]1	N	195.2
CS(=O)(=[OH+])c1ccon1	O	188.0